# Geometry (calculated, gas phase, Å, at the energy minimum)

21
C7H7F2O4P
C 0.66 2.35 -2.23
H 0.79 -0.10 -3.34
O 0.26 -0.25 1.87
C 0.57 1.03 -1.53
H 0.44 -2.38 0.30
H -2.94 -0.81 2.00
F 0.00 2.30 -3.42
H 1.68 2.66 -2.44
C 0.63 -1.37 -1.61
O -0.69 -0.54 4.07
O -0.97 -2.47 2.41
C 0.68 -0.15 -2.26
C 0.48 -1.44 -0.23
C 0.42 0.99 -0.15
O -2.18 -0.23 2.10
P -0.91 -1.02 2.59
F 0.08 3.33 -1.49
C 0.37 -0.25 0.48
H -0.41 -1.27 4.63
H 0.71 -2.29 -2.18
H 0.32 1.89 0.44

Structure: O=P(O)(O)Oc1cccc(C(F)F)c1